**Computed bond dissociation enthalpies (gas phase, 298.15 K, some bonds left out, machine-learned potential, ±2 kJ/mol)**

**COC[Si](C)(CCC(C#N)=Nc1nnsn1)c1snnc1C#N**

bond	radicals formed	bond dissociation enthalpy (kJ/mol)
C-C	COC[Si](C)(CCC(C#N)=Nc1nnsn1)c1[c]nns1 + [C]#N	561.8
C-Si	COC[Si](C)CCC(C#N)=Nc1nnsn1 + N#Cc1[c]snn1	495.2
C-C	COC[Si](C)(CC[C]=Nc1nnsn1)c1snnc1C#N + [C]#N	487.9
C-H	[CH2][Si](CCC(C#N)=Nc1nnsn1)(COC)c1snnc1C#N + [H]	425.0
C-N	COC[Si](C)(CCC(=[N])C#N)c1snnc1C#N + [c]1nnsn1	411.6
C-H	COC[Si](C)([CH]CC(C#N)=Nc1nnsn1)c1snnc1C#N + [H]	410.3
C-H	[CH2]OC[Si](C)(CCC(C#N)=Nc1nnsn1)c1snnc1C#N + [H]	410.1
C-C	[CH2]C[Si](C)(COC)c1snnc1C#N + N#C[C]=Nc1nnsn1	394.0
C-Si	COC[Si](C)c1snnc1C#N + [CH2]CC(C#N)=Nc1nnsn1	390.1
C-Si	COC[Si](CCC(C#N)=Nc1nnsn1)c1snnc1C#N + [CH3]	387.4
C-H	CO[CH][Si](C)(CCC(C#N)=Nc1nnsn1)c1snnc1C#N + [H]	375.6
C-H	COC[Si](C)(C[CH]C(C#N)=Nc1nnsn1)c1snnc1C#N + [H]	351.9
C-Si	[CH2]OC + C[Si](CCC(C#N)=Nc1nnsn1)c1snnc1C#N	350.7
C-O	C[O] + [CH2][Si](C)(CCC(C#N)=Nc1nnsn1)c1snnc1C#N	342.5
C-C	[CH2][Si](C)(COC)c1snnc1C#N + [CH2]C(C#N)=Nc1nnsn1	330.9
C-O	[CH3] + C[Si](C[O])(CCC(C#N)=Nc1nnsn1)c1snnc1C#N	326.1

**C#CC1=CC1c1ccc(F)cc1**

bond	radicals formed	bond dissociation enthalpy (kJ/mol)
C-C	[C]#C + Fc1ccc(C2[C]=C2)cc1	562.5
C-F	C#CC1=CC1c1cc[c]cc1 + [F]	530.0
C-H	C#CC1=CC1c1c[c]c(F)cc1 + [H]	480.6
C-H	C#CC1=CC1c1[c]cc(F)cc1 + [H]	473.5
C-C	C#CC1=C[CH]1 + Fc1cc[c]cc1	442.0
C-H	C#CC1=[C]C1c1ccc(F)cc1 + [H]	440.3
C-H	C#CC1=C[C]1c1ccc(F)cc1 + [H]	380.9

**FC(F)(F)c1cccc(NCCl)c1**

bond	radicals formed	bond dissociation enthalpy (kJ/mol)
C-F	[F] + F[C](F)c1cccc(NCCl)c1	498.7
C-H	FC(F)(F)c1[c]ccc(NCCl)c1 + [H]	482.0
C-H	FC(F)(F)c1[c]c(NCCl)ccc1 + [H]	478.4
C-H	FC(F)(F)c1c[c]cc(NCCl)c1 + [H]	473.9
C-H	FC(F)(F)c1cc[c]c(NCCl)c1 + [H]	473.6
C-C	F[C](F)F + ClCNc1c[c]ccc1	462.4
C-N	FC(F)(F)c1c[c]ccc1 + [NH]CCl	432.2
C-H	FC(F)(F)c1cccc(N[CH]Cl)c1 + [H]	397.6
N-H	FC(F)(F)c1cccc([N]CCl)c1 + [H]	390.3
C-Cl	[CH2]Nc1cccc(C(F)(F)F)c1 + [Cl]	327.7
C-N	[NH]c1cccc(C(F)(F)F)c1 + [CH2]Cl	317.0

**C=C([SiH3])COC=CN**

bond	radicals formed	bond dissociation enthalpy (kJ/mol)
C-H	C=C([SiH3])CO[C]=CN + [H]	465.8
C-H	[CH]=C([SiH3])COC=CN + [H]	454.2
C-H	C=C([SiH3])COC=[C]N + [H]	443.6
C-N	[CH]=COCC(=C)[SiH3] + [NH2]	422.1
C-O	C=C([SiH3])C[O] + [CH]=CN	417.3
C-Si	C=[C]COC=CN + [SiH3]	402.1
Si-H	C=C([SiH2])COC=CN + [H]	382.7
C-C	C=[C][SiH3] + [CH2]OC=CN	375.2
N-H	C=C([SiH3])COC=C[NH] + [H]	352.1
C-H	C=C([SiH3])[CH]OC=CN + [H]	339.3
C-O	[CH2]C(=C)[SiH3] + NC=C[O]	150.2